# Tautomeric equilibria, calculated (gas phase, 298.15 K, from a machine-learned potential, ±0.02 eV)

tautomer A: tautomer B; ΔH (A to B) (eV); ΔG (A to B) (eV)
CC(=O)OC1CCCC(C)N1: C=C(O)OC1CCCC(C)N1; 1.207; 1.253
CC(=O)OC1CCCC(CN)N1: C=C(O)OC1CCCC(CN)N1; 1.185; 1.223
CC(=O)OC1CCCC(Cc2ccccc2)N1: C=C(O)OC1CCCC(Cc2ccccc2)N1; 1.208; 1.253
CC(=O)OC1CCCC(N(C)C)N1: C=C(O)OC1CCCC(N(C)C)N1; 1.192; 1.218
CC(=O)OC1CCCC(N)N1: C=C(O)OC1CCCC(N)N1; 1.030; 1.117
CC(=O)OC1CCCC([N+](=O)[O-])N1: C=C(O)OC1CCCC(=[N+]([O-])O)N1; 1.496; 1.517
CC(=O)OC1CCCC([N+](=O)[O-])N1: CC(=O)OC1CCCC(=[N+]([O-])O)N1; 0.339; 0.318
CC(=O)OC1CCCC([N+](=O)[O-])N1: C=C(O)OC1CCCC([N+](=O)[O-])N1; 1.230; 1.272
CC(C)(C)C1CCCC([N+](=O)[O-])N1: CC(C)(C)C1CCCC(=[N+]([O-])O)N1; 0.409; 0.387
CC(C)C1CCCC(C(=O)O)N1: CC(C)C1CCCC(=C(O)O)N1; 1.105; 1.067
CC(C)C1CCCC(C(N)=O)N1: CC(C)C1CCCC(C(=N)O)N1; 0.552; 0.569
CC(C)C1CCCC(C(N)=O)N1: CC(C)C1CCCC(=C(N)O)N1; 0.934; 0.936
CC(C)C1CCCC([N+](=O)[O-])N1: CC(C)C1CCCC(=[N+]([O-])O)N1; 0.412; 0.388
CC1CCCC(C(=O)O)N1: CC1CCCC(=C(O)O)N1; 0.913; 0.885
CC1CCCC(C=O)N1: CC1CCCC(=CO)N1; 0.226; 0.205